**Torsional energies of COC(C)(C)O, calculated (gas phase, the rest relaxed at each angle, atoms numbered as in the SMILES, hydrogens last, ±0.1 kcal/mol)**

C1-O2-C3-C4 angle (degrees): relative energy (kcal/mol)
- 0: 5.7
- 30: 4.0
- 60: 2.3
- 90: 3.2
- 120: 4.7
- 150: 1.8
- 180: 0.0
- 210: 1.8
- 240: 4.7
- 270: 3.2
- 300: 2.3
- 330: 4.0